Bond dissociation enthalpies, computed (isolated molecules, 298.15 K, some bonds left out, ±0.02 eV):

**CN(C)C(=O)C(=O)Br**

bond,radicals formed,bond dissociation enthalpy (eV)
C-Br,CN(C)C(=O)[C]=O + [Br] (bromine atom),2.845
C-N,C[N]C + O=[C]C(=O)Br,3.978
C-N,[CH3] (methyl radical) + C[N]C(=O)C(=O)Br,4.004
C-H,[CH2]N(C)C(=O)C(=O)Br + [H] (hydrogen atom),4.100

**CC(=O)Oc1ccc2nc(CO)[nH]c2c1**

bond,radicals formed,bond dissociation enthalpy (eV)
C-O,C[C]=O (acetyl radical) + [O]c1ccc2nc(CO)[nH]c2c1,3.141
C-H,CC(=O)Oc1ccc2nc([CH]O)[nH]c2c1 + [H] (hydrogen atom),3.535
C-O,[CH2]c1nc2ccc(OC(C)=O)cc2[nH]1 + [OH] (hydroxyl radical),3.558
C-C,[CH3] (methyl radical) + O=[C]Oc1ccc2nc(CO)[nH]c2c1,4.031
N-H,CC(=O)Oc1ccc2c(c1)[N]C(CO)=N2 + [H] (hydrogen atom),4.254
C-H,[CH2]C(=O)Oc1ccc2nc(CO)[nH]c2c1 + [H] (hydrogen atom),4.271
C-O,CC([O])=O + OCc1nc2cc[c]cc2[nH]1,4.332
O-H,CC(=O)Oc1ccc2nc(C[O])[nH]c2c1 + [H] (hydrogen atom),4.552
C-C,CC(=O)Oc1ccc2n[c][nH]c2c1 + [CH2]O,4.586
C-H,CC(=O)Oc1[c]c2[nH]c(CO)nc2cc1 + [H] (hydrogen atom),4.937
C-H,CC(=O)Oc1c[c]c2nc(CO)[nH]c2c1 + [H] (hydrogen atom),4.977
C-H,CC(=O)Oc1[c]cc2nc(CO)[nH]c2c1 + [H] (hydrogen atom),4.986

**C=CC(O)CC#N**

bond,radicals formed,bond dissociation enthalpy (eV)
C-C,C=C[CH]O + [CH2]C#N,2.802
C-O,C=C[CH]CC#N + [OH] (hydroxyl radical),3.568
C-H,C=C[C](O)CC#N + [H] (hydrogen atom),3.573
C-H,C=CC(O)[CH]C#N + [H] (hydrogen atom),4.105
C-C,[CH]=C (vinyl radical) + N#CC[CH]O,4.249
O-H,C=CC([O])CC#N + [H] (hydrogen atom),4.685
C-H,C=[C]C(O)CC#N + [H] (hydrogen atom),4.750
C-H,[CH]=CC(O)CC#N + [H] (hydrogen atom),4.842
C-C,[CH2]C(O)C=C + [C]#N,5.276